**Calculated bond lengths and angles (isolated molecules, atoms numbered as in the SMILES, hydrogens last)**

N#CCCSSCOC(F)(F)F

bond: length (Å)
N1#C2: 1.156
C2-C3: 1.462
C3-C4: 1.524
C4-S5: 1.813
S5-S6: 2.035
S6-C7: 1.790
C7-O8: 1.433
O8-C9: 1.347
C9-F10: 1.318
C9-F11: 1.331
C9-F12: 1.338
C3-H13: 1.090
C3-H14: 1.089
C4-H15: 1.091
C4-H16: 1.088
C7-H17: 1.087
C7-H18: 1.090

angle: value (degrees)
N1-C2-C3: 179.1
C2-C3-C4: 112.4
C3-C4-S5: 115.5
C4-S5-S6: 103.7
S5-S6-C7: 103.3
S6-C7-O8: 110.2
C7-O8-C9: 114.7
O8-C9-F10: 107.9
O8-C9-F11: 112.6
O8-C9-F12: 111.9
F10-C9-F11: 108.9
F10-C9-F12: 108.5
F11-C9-F12: 106.9

O=Cc1ncccc1-c1ccccc1

bond: length (Å)
O1=C2: 1.207
C2-C3: 1.495
C3:N4: 1.340
N4:C5: 1.330
C5:C6: 1.390
C6:C7: 1.386
C7:C8: 1.396
C8-C9: 1.482
C9:C10: 1.395
C10:C11: 1.387
C11:C12: 1.392
C12:C13: 1.389
C13:C14: 1.391
C8:C3: 1.404
C14:C9: 1.394
C2-H15: 1.102
C5-H16: 1.082
C6-H17: 1.080
C7-H18: 1.082
C10-H19: 1.081
C11-H20: 1.081
C12-H21: 1.081
C13-H22: 1.081
C14-H23: 1.082

angle: value (degrees)
O1-C2-C3: 125.8
C2-C3-N4: 111.7
C2-C3-C8: 124.7
N4-C3-C8: 123.6
C3-N4-C5: 118.5
N4-C5-C6: 122.7
C5-C6-C7: 118.5
C6-C7-C8: 120.1
C7-C8-C9: 118.9
C7-C8-C3: 116.6
C9-C8-C3: 124.5
C8-C9-C10: 121.0
C8-C9-C14: 119.7
C10-C9-C14: 119.2

COC(=O)C/C(=N\O)c1ccc(C)cc1

bond: length (Å)
C1-O2: 1.432
O2-C3: 1.339
C3=O4: 1.204
C3-C5: 1.509
C5-C6: 1.504
C6=N7: 1.282
N7-O8: 1.400
C6-C9: 1.477
C9:C10: 1.395
C10:C11: 1.391
C11:C12: 1.391
C12-C13: 1.502
C12:C14: 1.398
C14:C15: 1.385
C15:C9: 1.399
C1-H16: 1.087
C1-H17: 1.083
C1-H18: 1.087
C5-H19: 1.088
C5-H20: 1.087
O8-H21: 0.959
C10-H22: 1.081
C11-H23: 1.082
C13-H24: 1.089
C13-H25: 1.091
C13-H26: 1.088
C14-H27: 1.083
C15-H28: 1.080

angle: value (degrees)
C1-O2-C3: 114.4
O2-C3-O4: 123.9
O2-C3-C5: 111.1
O4-C3-C5: 125.0
C3-C5-C6: 112.7
C5-C6-N7: 123.9
C5-C6-C9: 119.5
N7-C6-C9: 116.5
C6-N7-O8: 112.6
C6-C9-C10: 120.6
C6-C9-C15: 120.8
C10-C9-C15: 118.5
C9-C10-C11: 120.5
C10-C11-C12: 121.1

CC(=O)OC[C@@H](CC=O)N(C)C

bond: length (Å)
C1-C2: 1.498
C2=O3: 1.204
C2-O4: 1.347
O4-C5: 1.428
C5-C6: 1.521
C6-C7: 1.531
C7-C8: 1.504
C8=O9: 1.207
C6-N10: 1.459
N10-C11: 1.449
N10-C12: 1.453
C1-H13: 1.087
C1-H14: 1.084
C1-H15: 1.089
C5-H16: 1.089
C5-H17: 1.087
C6-H18: 1.091
C7-H19: 1.095
C7-H20: 1.095
C8-H21: 1.105
C11-H22: 1.102
C11-H23: 1.089
C11-H24: 1.089
C12-H25: 1.087
C12-H26: 1.100
C12-H27: 1.089

angle: value (degrees)
C1-C2-O3: 125.2
C1-C2-O4: 110.4
O3-C2-O4: 124.4
C2-O4-C5: 116.6
O4-C5-C6: 109.7
C5-C6-C7: 109.5
C5-C6-N10: 111.1
C7-C6-N10: 114.7
C6-C7-C8: 114.4
C7-C8-O9: 124.7
C6-N10-C11: 112.1
C6-N10-C12: 114.4
C11-N10-C12: 110.7

COC(=O)COC(=O)NCC(C)C

bond: length (Å)
C1-O2: 1.433
O2-C3: 1.335
C3=O4: 1.202
C3-C5: 1.514
C5-O6: 1.415
O6-C7: 1.360
C7=O8: 1.209
C7-N9: 1.349
N9-C10: 1.449
C10-C11: 1.529
C11-C12: 1.524
C11-C13: 1.524
C1-H14: 1.084
C1-H15: 1.087
C1-H16: 1.086
C5-H17: 1.087
C5-H18: 1.087
N9-H19: 1.003
C10-H20: 1.088
C10-H21: 1.091
C11-H22: 1.094
C12-H23: 1.089
C12-H24: 1.090
C12-H25: 1.091
C13-H26: 1.091
C13-H27: 1.089
C13-H28: 1.092

angle: value (degrees)
C1-O2-C3: 114.1
O2-C3-O4: 124.7
O2-C3-C5: 112.9
O4-C3-C5: 122.3
C3-C5-O6: 114.3
C5-O6-C7: 113.2
O6-C7-O8: 123.4
O6-C7-N9: 110.1
O8-C7-N9: 126.5
C7-N9-C10: 121.6
N9-C10-C11: 113.7
C10-C11-C12: 111.6
C10-C11-C13: 111.4
C12-C11-C13: 111.0

CC(=O)N[C@@H]1N[C@H]1C#N

bond: length (Å)
C1-C2: 1.506
C2=O3: 1.215
C2-N4: 1.365
N4-C5: 1.417
C5-N6: 1.445
N6-C7: 1.480
C7-C8: 1.441
C8#N9: 1.157
C7-C5: 1.491
C1-H10: 1.086
C1-H11: 1.088
C1-H12: 1.088
N4-H13: 1.004
C5-H14: 1.081
N6-H15: 1.013
C7-H16: 1.079

angle: value (degrees)
C1-C2-O3: 123.0
C1-C2-N4: 115.8
O3-C2-N4: 121.2
C2-N4-C5: 120.8
N4-C5-N6: 113.5
N4-C5-C7: 120.2
N6-C5-C7: 60.5
C5-N6-C7: 61.3
N6-C7-C8: 118.3
N6-C7-C5: 58.2
C8-C7-C5: 118.5
C7-C8-N9: 178.1